Computed conformers of NCc1ccc(C(F)(F)F)nn1 (gas phase, atoms numbered as in the SMILES, hydrogens last, machine-learned potential, ±0.4 kJ/mol):

| conformer | shape | energy above the lowest (kJ/mol) |
| --- | --- | --- |
| 1 | H13-N1-C2-C3 77°; N1-C2-C3-C4 27°; C5-C6-C7-F8 -116° | 0.0 |
| 2 | H13-N1-C2-C3 -57°; N1-C2-C3-C4 -179°; C5-C6-C7-F8 37° | 4.9 |